Calculated deprotonation enthalpies (isolated molecules, 298.15 K, ±2 kJ/mol)

NCCCCOS(=O)(=O)O

{"ion_formed": "NCCCCOS(=O)(=O)[O-]", "atom": "O", "deprotonation_enthalpy_kj_per_mol": 1328}

NCCCCS

{"ion_formed": "NCCCC[S-]", "atom": "S", "deprotonation_enthalpy_kj_per_mol": 1470}

NCCCN[N+](=O)[O-]

{"ion_formed": "NCCC[N-][N+](=O)[O-]", "atom": "N", "deprotonation_enthalpy_kj_per_mol": 1424}

NCCCOc1ccccc1

{"ion_formed": "[NH-]CCCOc1ccccc1", "atom": "N", "deprotonation_enthalpy_kj_per_mol": 1617}

NCCCc1ccc(F)cc1

{"ion_formed": "[NH-]CCCc1ccc(F)cc1", "atom": "N", "deprotonation_enthalpy_kj_per_mol": 1623}

Nc1ccc(CCCBr)cc1

{"ion_formed": "[NH-]c1ccc(CCCBr)cc1", "atom": "N", "deprotonation_enthalpy_kj_per_mol": 1523}

Nc1ccc(CCCC(F)(F)F)cc1

{"ion_formed": "[NH-]c1ccc(CCCC(F)(F)F)cc1", "atom": "N", "deprotonation_enthalpy_kj_per_mol": 1517}

Nc1ccc(CCCC=O)cc1

{"ion_formed": "Nc1ccc(CC[CH-]C=O)cc1", "atom": "C", "deprotonation_enthalpy_kj_per_mol": 1513}
{"ion_formed": "[NH-]c1ccc(CCCC=O)cc1", "atom": "N", "deprotonation_enthalpy_kj_per_mol": 1520}

O=C(CCCC1CC1)OO

{"ion_formed": "O=C(CCCC1CC1)O[O-]", "atom": "O", "deprotonation_enthalpy_kj_per_mol": 1484}
{"ion_formed": "O=C([CH-]CCC1CC1)OO", "atom": "C", "deprotonation_enthalpy_kj_per_mol": 1503}

O=C(CCCF)OO

{"ion_formed": "O=C(CCCF)O[O-]", "atom": "O", "deprotonation_enthalpy_kj_per_mol": 1471}
{"ion_formed": "O=C([CH-]CCF)OO", "atom": "C", "deprotonation_enthalpy_kj_per_mol": 1478}

O=C(O)CCCC(=O)OO

{"ion_formed": "O=C([O-])CCCC(=O)OO", "atom": "O", "deprotonation_enthalpy_kj_per_mol": 1399}
{"ion_formed": "O=C(O)CC[CH-]C(=O)OO", "atom": "C", "deprotonation_enthalpy_kj_per_mol": 1482}
{"ion_formed": "O=C(O)[CH-]CCC(=O)OO", "atom": "C", "deprotonation_enthalpy_kj_per_mol": 1482}

O=C(O)CCCCC1CC1

{"ion_formed": "O=C([O-])CCCCC1CC1", "atom": "O", "deprotonation_enthalpy_kj_per_mol": 1439}
{"ion_formed": "O=C(O)[CH-]CCCC1CC1", "atom": "C", "deprotonation_enthalpy_kj_per_mol": 1542}